# Calculated bond lengths and angles (isolated molecules, atoms numbered as in the SMILES, hydrogens last)

## NNc1nccc(CC(=O)N2CC[C@H]3NCO[C@H](F)[C@@H]3[C@@H]2N)n1

bond: length (Å)
N1-N2: 1.402
N2-C3: 1.363
C3:N4: 1.334
N4:C5: 1.337
C5:C6: 1.381
C6:C7: 1.397
C7-C8: 1.507
C8-C9: 1.520
C9=O10: 1.223
C9-N11: 1.367
N11-C12: 1.464
C12-C13: 1.521
C13-C14: 1.516
C14-N15: 1.461
N15-C16: 1.428
C16-O17: 1.444
O17-C18: 1.375
C18-F19: 1.401
C18-C20: 1.521
C20-C21: 1.527
C21-N22: 1.457
C7:N23: 1.327
N23:C3: 1.346
C21-N11: 1.464
C20-C14: 1.527
N1-H24: 1.015
N1-H25: 1.012
N2-H26: 1.004
C5-H27: 1.082
C6-H28: 1.079
C8-H29: 1.088
C8-H30: 1.086
C12-H31: 1.085
C12-H32: 1.093
C13-H33: 1.095
C13-H34: 1.090
C14-H35: 1.093
N15-H36: 1.014
C16-H37: 1.084
C16-H38: 1.090
C18-H39: 1.089
C20-H40: 1.096
C21-H41: 1.091
N22-H42: 1.013
N22-H43: 1.010

angle: value (degrees)
N1-N2-C3: 121.9
N2-C3-N4: 117.8
N2-C3-N23: 115.1
N4-C3-N23: 127.0
C3-N4-C5: 115.1
N4-C5-C6: 123.3
C5-C6-C7: 116.4
C6-C7-C8: 120.9
C6-C7-N23: 122.0
C8-C7-N23: 117.1
C7-C8-C9: 110.9
C8-C9-O10: 119.9
C8-C9-N11: 117.7
O10-C9-N11: 122.4

## NNc1ncccn1

bond: length (Å)
N1-N2: 1.403
N2-C3: 1.364
C3:N4: 1.336
N4:C5: 1.335
C5:C6: 1.383
C6:C7: 1.392
C7:N8: 1.325
N8:C3: 1.345
N1-H9: 1.012
N1-H10: 1.015
N2-H11: 1.004
C5-H12: 1.082
C6-H13: 1.078
C7-H14: 1.083

angle: value (degrees)
N1-N2-C3: 121.7
N2-C3-N4: 117.8
N2-C3-N8: 115.2
N4-C3-N8: 127.1
C3-N4-C5: 115.4
N4-C5-C6: 123.0
C5-C6-C7: 116.1
C6-C7-N8: 122.9
C7-N8-C3: 115.5